## Conformers, computed (gas phase, atoms numbered as in the SMILES, hydrogens last, machine-learned potential, ±0.1 kcal/mol)

### C=C(C(=O)O)c1c(Oc2ccncc2C)cc(F)n1/C(=N/O)NO

conformer: shape | relative energy (kcal/mol)
1: C1-C2-C3-O4 -163°; C2-C3-O5-H27 -178°; C1-C2-C6-C7 42°; C6-C7-O8-C9 -102°; C7-O8-C9-C10 4°; hydrogen bond O24-H···O22 2.18 Å | 0.00
2: C1-C2-C3-O4 -21°; C2-C3-O5-H27 178°; C1-C2-C6-C7 -40°; C6-C7-O8-C9 104°; C7-O8-C9-C10 -4°; hydrogen bond O24-H···O22 2.11 Å | 0.05
3: C1-C2-C3-O4 168°; C2-C3-O5-H27 -180°; C1-C2-C6-C7 -52°; C6-C7-O8-C9 -142°; C7-O8-C9-C10 -123°; hydrogen bond N23-H···O4 1.98 Å; hydrogen bond O24-H···O22 2.11 Å | 1.98
4: C1-C2-C3-O4 4°; C2-C3-O5-H27 -178°; C1-C2-C6-C7 -72°; C6-C7-O8-C9 -83°; C7-O8-C9-C10 -5°; hydrogen bond O24-H···O22 2.14 Å | 2.08
5: C1-C2-C3-O4 -143°; C2-C3-O5-H27 14°; C1-C2-C6-C7 -140°; C6-C7-O8-C9 51°; C7-O8-C9-C10 28° | 3.75

### CC(=O)c1ccc(Cc2ccccc2)cc1

1: C1-C2-C4-C5 0°; C6-C7-C8-C9 27°; C7-C8-C9-C10 -104° | 0.00
2: C1-C2-C4-C5 1°; C6-C7-C8-C9 61°; C7-C8-C9-C10 -114° | 0.00
3: C1-C2-C4-C5 0°; C6-C7-C8-C9 -130°; C7-C8-C9-C10 -115° | 0.02
4: C1-C2-C4-C5 1°; C6-C7-C8-C9 -110°; C7-C8-C9-C10 -109° | 0.10
5: C1-C2-C4-C5 179°; C6-C7-C8-C9 -6°; C7-C8-C9-C10 -85° | 0.28

### CO[C@H]1SC[C@H](Oc2nccs2)S1

1: C1-O2-C3-S4 -57°; C5-C6-O7-C8 170°; C6-O7-C8-N9 -7° | 0.00
2: C1-O2-C3-S4 -56°; C5-C6-O7-C8 79°; C6-O7-C8-N9 0° | 0.78
3: C1-O2-C3-S4 73°; C5-C6-O7-C8 80°; C6-O7-C8-N9 -3° | 1.57
4: C1-O2-C3-S4 -68°; C5-C6-O7-C8 162°; C6-O7-C8-N9 -3° | 3.42

### c1ccc(Cc2cocc2-c2ccccc2)cc1

1: C3-C4-C5-C6 16°; C4-C5-C6-C7 -97°; C9-C10-C11-C12 -37° | 0.00
2: C3-C4-C5-C6 39°; C4-C5-C6-C7 -106°; C9-C10-C11-C12 -48° | 0.05
3: C3-C4-C5-C6 -121°; C4-C5-C6-C7 -118°; C9-C10-C11-C12 -124° | 0.16
4: C3-C4-C5-C6 -114°; C4-C5-C6-C7 -111°; C9-C10-C11-C12 -123° | 0.21
5: C3-C4-C5-C6 -106°; C4-C5-C6-C7 -110°; C9-C10-C11-C12 -121° | 0.27